## Computed proton affinities (gas phase, 298.15 K, from a machine-learned potential, ±0.02 eV)

### O=C(Cl)COc1ccccc1

| ion formed | atom | proton affinity (eV) |
| --- | --- | --- |
| O=C(Cl)C[OH+]c1ccccc1 | O | 8.030 |
| [OH+]=C(Cl)COc1ccccc1 | O | 7.945 |

### CC(=O)c1cnc(N)cn1

| ion formed | atom | proton affinity (eV) |
| --- | --- | --- |
| CC(=O)c1cnc(N)c[nH+]1 | N | 9.491 |
| CC(=O)c1c[nH+]c(N)cn1 | N | 9.241 |
| CC(=O)c1cnc([NH3+])cn1 | N | 8.520 |

### C=CC(O)C(=O)OCC(C)C

| ion formed | atom | proton affinity (eV) |
| --- | --- | --- |
| C=CC(O)C(=[OH+])OCC(C)C | O | 8.874 |
| C=CC(O)C(=O)[OH+]CC(C)C | O | 8.146 |

### C=CCC(CN)C(=C)C

| ion formed | atom | proton affinity (eV) |
| --- | --- | --- |
| C=CCC(C[NH3+])C(=C)C | N | 9.780 |

### CS(=O)(=O)CN=CCCl

| ion formed | atom | proton affinity (eV) |
| --- | --- | --- |
| CS(=O)(=O)C[NH+]=CCCl | N | 9.211 |
| CS(=O)(=[OH+])CN=CCCl | O | 8.534 |